# Conformers, calculated (gas phase, atoms numbered as in the SMILES, hydrogens last, from a machine-learned potential, ±0.1 kcal/mol)

## c1n[nH]c2c1[C@@H]1CCCCC[C@@H]1C2

| conformer | shape | relative energy (kcal/mol) |
| --- | --- | --- |
| 1 | differs in other angles | 0.00 |
| 2 | differs in other angles | 1.06 |
| 3 | differs in other angles | 2.55 |

## c1n[nH]c2c1[C@@H]1CCNCC[C@H]1C2

| conformer | shape | relative energy (kcal/mol) |
| --- | --- | --- |
| 1 | differs in other angles | 0.00 |
| 2 | differs in other angles | 1.12 |
| 3 | differs in other angles | 1.37 |

## c1n[nH]c2c1[C@@H]1NCCCC[C@H]1N2

| conformer | shape | relative energy (kcal/mol) |
| --- | --- | --- |
| 1 | differs in other angles | 0.00 |
| 2 | differs in other angles | 1.30 |
| 3 | differs in other angles | 6.86 |

## c1n[nH]c2c1[C@@H]1SCCC[C@@H]1CC2

| conformer | shape | relative energy (kcal/mol) |
| --- | --- | --- |
| 1 | C5 on C6 axial; C12 on C11 equatorial | 0.00 |
| 2 | differs in other angles | 3.35 |